Computed bond strengths (gas phase, 298.15 K, from a machine-learned potential, ±2 kJ/mol)

**CC(=O)C1CCN(c2ccccc2)C1**

bond	radicals formed	bond dissociation enthalpy (kJ/mol)
C-H	CC(=O)C1CCN(c2cc[c]cc2)C1 + [H] (hydrogen atom)	476
C-H	CC(=O)C1CCN(c2[c]cccc2)C1 + [H] (hydrogen atom)	472
C-H	CC(=O)C1CCN(c2c[c]ccc2)C1 + [H] (hydrogen atom)	470
C-H	CC(=O)C1[CH]CN(c2ccccc2)C1 + [H] (hydrogen atom)	413
C-H	[CH2]C(=O)C1CCN(c2ccccc2)C1 + [H] (hydrogen atom)	403
C-N	CC(=O)C1CC[N]C1 + [c]1ccccc1 (phenyl radical)	402
C-H	CC(=O)C1C[CH]N(c2ccccc2)C1 + [H] (hydrogen atom)	374
C-H	CC(=O)[C]1CCN(c2ccccc2)C1 + [H] (hydrogen atom)	369
C-H	CC(=O)C1[CH]N(c2ccccc2)CC1 + [H] (hydrogen atom)	367
C-C	[CH3] (methyl radical) + O=[C]C1CCN(c2ccccc2)C1	354
C-C	C[C]=O (acetyl radical) + [CH]1CCN(c2ccccc2)C1	339

**CSCC(C)C(N)=O**

bond	radicals formed	bond dissociation enthalpy (kJ/mol)
N-H	CSCC(C)C([NH])=O + [H] (hydrogen atom)	474
C-H	[CH2]C(CSC)C(N)=O + [H] (hydrogen atom)	427
C-N	CSCC(C)[C]=O + [NH2] (amino radical)	416
C-H	[CH2]SCC(C)C(N)=O + [H] (hydrogen atom)	391
C-H	CS[CH]C(C)C(N)=O + [H] (hydrogen atom)	387
C-H	CSC[C](C)C(N)=O + [H] (hydrogen atom)	377
C-C	C[CH]CSC + N[C]=O	356
C-C	CSC[CH]C(N)=O + [CH3] (methyl radical)	344
C-C	[CH2]SC + C[CH]C(N)=O	316
C-S	C[S] + [CH2]C(C)C(N)=O	311
C-S	[CH3] (methyl radical) + CC(C[S])C(N)=O	309

**C#CC(C)CCOC(C)=O**

bond	radicals formed	bond dissociation enthalpy (kJ/mol)
C-H	[C]#CC(C)CCOC(C)=O + [H] (hydrogen atom)	557
C-C	[C]#C + C[CH]CCOC(C)=O	520
C-H	C#CC([CH2])CCOC(C)=O + [H] (hydrogen atom)	430
C-H	C#CC(C)[CH]COC(C)=O + [H] (hydrogen atom)	424
C-O	C#CC(C)CC[O] + C[C]=O (acetyl radical)	418
C-H	C#CC(C)CCOC([CH2])=O + [H] (hydrogen atom)	412
C-H	C#CC(C)C[CH]OC(C)=O + [H] (hydrogen atom)	411
C-C	C#CC(C)CCO[C]=O + [CH3] (methyl radical)	393
C-C	C#CC([CH2])C + [CH2]OC(C)=O	382
C-O	C#CC(C)C[CH2] + CC([O])=O	375
C-H	C#C[C](C)CCOC(C)=O + [H] (hydrogen atom)	366
C-C	C#C[CH]CCOC(C)=O + [CH3] (methyl radical)	331
C-C	C#C[CH]C + [CH2]COC(C)=O	331

**N#CC1C=COC=C1**

bond	radicals formed	bond dissociation enthalpy (kJ/mol)
C-H	N#CC1[C]=COC=C1 + [H] (hydrogen atom)	481
C-H	N#CC1C=[C]OC=C1 + [H] (hydrogen atom)	478
C-C	[C]#N + [CH]1C=COC=C1	386
C-H	N#C[C]1C=COC=C1 + [H] (hydrogen atom)	282

**C#CCNC(=O)OCC(C)=O**

bond	radicals formed	bond dissociation enthalpy (kJ/mol)
C-H	[C]#CCNC(=O)OCC(C)=O + [H] (hydrogen atom)	558
C-C	[C]#C + [CH2]NC(=O)OCC(C)=O	487
N-H	C#CC[N]C(=O)OCC(C)=O + [H] (hydrogen atom)	453
C-N	C#CC[NH] + CC(=O)CO[C]=O	431
C-O	C#CCN[C]=O + CC(=O)C[O]	412
C-H	C#CCNC(=O)OCC([CH2])=O + [H] (hydrogen atom)	405
C-H	C#CCNC(=O)O[CH]C(C)=O + [H] (hydrogen atom)	376
C-C	C#CCNC(=O)OC[C]=O + [CH3] (methyl radical)	358
C-O	C#CCNC([O])=O + [CH2]C(C)=O	346
C-N	C#C[CH2] + CC(=O)COC([NH])=O	346
C-H	C#C[CH]NC(=O)OCC(C)=O + [H] (hydrogen atom)	345
C-C	C#CCNC(=O)O[CH2] + C[C]=O (acetyl radical)	342

**CCc1cc(C)cc(C(C)(C)C)c1**

bond	radicals formed	bond dissociation enthalpy (kJ/mol)
C-H	CCc1[c]c(C)cc(C(C)(C)C)c1 + [H] (hydrogen atom)	471
C-H	CCc1[c]c(C(C)(C)C)cc(C)c1 + [H] (hydrogen atom)	466
C-H	CCc1cc(C)[c]c(C(C)(C)C)c1 + [H] (hydrogen atom)	466
C-C	CCc1c[c]cc(C(C)(C)C)c1 + [CH3] (methyl radical)	430
C-H	[CH2]C(C)(C)c1cc(C)cc(CC)c1 + [H] (hydrogen atom)	428
C-C	[CH2]C (ethyl radical) + Cc1c[c]cc(C(C)(C)C)c1	426
C-H	[CH2]Cc1cc(C)cc(C(C)(C)C)c1 + [H] (hydrogen atom)	426
C-C	CCc1c[c]cc(C)c1 + C[C](C)C (tert-butyl radical)	410
C-H	[CH2]c1cc(CC)cc(C(C)(C)C)c1 + [H] (hydrogen atom)	374
C-H	C[CH]c1cc(C)cc(C(C)(C)C)c1 + [H] (hydrogen atom)	366
C-C	[CH3] (methyl radical) + [CH2]c1cc(C)cc(C(C)(C)C)c1	323
C-C	CCc1cc(C)cc([C](C)C)c1 + [CH3] (methyl radical)	318